**Conformers (computed, gas phase, atoms numbered as in the SMILES, hydrogens last, machine-learned potential, ±0.4 kJ/mol)**

CC(=O)NC/C(N)=N/O:

conformer: shape, ΔE (kJ/mol)
1: C1-C2-N4-C5 -179°; C2-N4-C5-C6 -81°; N4-C5-C6-N7 74°; C5-C6-N7-H16 -16°; C6-N8-O9-H18 179°; hydrogen bond N7-H···O3 2.08 Å, 0.0
2: C1-C2-N4-C5 -178°; C2-N4-C5-C6 81°; N4-C5-C6-N7 -59°; C5-C6-N7-H16 -14°; C6-N8-O9-H18 -177°; hydrogen bond N7-H···O3 2.12 Å, 0.9
3: C1-C2-N4-C5 180°; C2-N4-C5-C6 -82°; N4-C5-C6-N7 58°; C5-C6-N7-H16 15°; C6-N8-O9-H18 177°; hydrogen bond N7-H···O3 2.14 Å, 2.1

C=C[C@@H](O/C=C/c1ccncc1)C1CC1:

1: C1-C2-C3-O4 135°; C2-C3-O4-C5 -77°; C3-O4-C5-C6 2°; C5-C6-C7-C8 20°; C2-C3-C13-C14 89°, 0.0
2: C1-C2-C3-O4 122°; C2-C3-O4-C5 -67°; C3-O4-C5-C6 -172°; C5-C6-C7-C8 19°; C2-C3-C13-C14 89°, 1.7
3: C1-C2-C3-O4 122°; C2-C3-O4-C5 -68°; C3-O4-C5-C6 -172°; C5-C6-C7-C8 -162°; C2-C3-C13-C14 -84°, 2.3
4: C1-C2-C3-O4 1°; C2-C3-O4-C5 -158°; C3-O4-C5-C6 -159°; C5-C6-C7-C8 16°; C2-C3-C13-C14 83°, 3.2
5: C1-C2-C3-O4 126°; C2-C3-O4-C5 -144°; C3-O4-C5-C6 -13°; C5-C6-C7-C8 -24°; C2-C3-C13-C14 -145°, 5.5